# Proton affinities of N#Cc1cncc(C2CC2)c1, computed (isolated molecules, 298.15 K, machine-learned potential, ±2 kJ/mol)

ion formed              atom  proton affinity (kJ/mol)
N#Cc1c[nH+]cc(C2CC2)c1  N     899.1
[NH+]#Cc1cncc(C2CC2)c1  N     803.0